Bond strengths (calculated, isolated molecules, 298.15 K, some bonds left out, from a machine-learned potential, ±2 kJ/mol)

**CC(=O)OCC(=O)ON=Cc1ccncc1**

| bond | radicals formed | bond dissociation enthalpy (kJ/mol) |
| --- | --- | --- |
| C-C | [CH3] + O=[C]OCC(=O)ON=Cc1ccncc1 | 403.2 |
| C-O | C[C]=O + [O]CC(=O)ON=Cc1ccncc1 | 425.5 |
| C-O | CC([O])=O + [CH2]C(=O)ON=Cc1ccncc1 | 344.6 |
| C-C | [CH2]OC(C)=O + O=[C]ON=Cc1ccncc1 | 372.0 |
| C-O | CC(=O)OC[C]=O + [O]N=Cc1ccncc1 | 298.2 |
| N-O | CC(=O)OCC([O])=O + [N]=Cc1ccncc1 | 225.0 |
| C-C | [CH]=NOC(=O)COC(C)=O + [c]1ccncc1 | 464.8 |
| C-H | [CH2]C(=O)OCC(=O)ON=Cc1ccncc1 + [H] | 413.9 |
| C-H | CC(=O)O[CH]C(=O)ON=Cc1ccncc1 + [H] | 389.3 |
| C-H | CC(=O)OCC(=O)ON=Cc1[c]cncc1 + [H] | 476.0 |
| C-H | CC(=O)OCC(=O)ON=Cc1c[c]ncc1 + [H] | 450.6 |

**CC(=O)ON=CBr**

| bond | radicals formed | bond dissociation enthalpy (kJ/mol) |
| --- | --- | --- |
| C-C | [CH3] + O=[C]ON=CBr | 391.6 |
| C-O | C[C]=O + [O]N=CBr | 307.8 |
| N-O | CC([O])=O + [N]=CBr | 205.4 |
| C-Br | [CH]=NOC(C)=O + [Br] | 311.2 |
| C-H | [CH2]C(=O)ON=CBr + [H] | 412.4 |
| C-H | CC(=O)ON=[C]Br + [H] | 443.4 |

**CC(=O)ON=CC(C)(C)C**

| bond | radicals formed | bond dissociation enthalpy (kJ/mol) |
| --- | --- | --- |
| C-C | [CH3] + CC(C)(C)C=NO[C]=O | 383.5 |
| C-O | C[C]=O + CC(C)(C)C=N[O] | 306.3 |
| N-O | CC([O])=O + CC(C)(C)C=[N] | 209.5 |
| C-C | [CH]=NOC(C)=O + C[C](C)C | 396.5 |
| C-C | C[C](C)C=NOC(C)=O + [CH3] | 304.7 |
| C-H | [CH2]C(=O)ON=CC(C)(C)C + [H] | 412.8 |
| C-H | [CH2]C(C)(C)C=NOC(C)=O + [H] | 429.2 |

**CC(=O)ON=CC(F)(F)F**

| bond | radicals formed | bond dissociation enthalpy (kJ/mol) |
| --- | --- | --- |
| C-C | [CH3] + O=[C]ON=CC(F)(F)F | 392.4 |
| C-O | C[C]=O + [O]N=CC(F)(F)F | 300.3 |
| N-O | CC([O])=O + [N]=CC(F)(F)F | 212.7 |
| C-C | [CH]=NOC(C)=O + F[C](F)F | 410.6 |
| C-F | CC(=O)ON=C[C](F)F + [F] | 474.8 |
| C-H | [CH2]C(=O)ON=CC(F)(F)F + [H] | 413.3 |
| C-H | CC(=O)ON=[C]C(F)(F)F + [H] | 449.9 |

**CC(=O)ON=CC(N)=O**

| bond | radicals formed | bond dissociation enthalpy (kJ/mol) |
| --- | --- | --- |
| C-C | [CH3] + NC(=O)C=NO[C]=O | 393.1 |
| C-O | C[C]=O + NC(=O)C=N[O] | 301.1 |
| N-O | CC([O])=O + [N]=CC(N)=O | 214.0 |
| C-C | [CH]=NOC(C)=O + N[C]=O | 392.9 |
| C-N | CC(=O)ON=C[C]=O + [NH2] | 434.9 |
| C-H | [CH2]C(=O)ON=CC(N)=O + [H] | 412.4 |
| C-H | CC(=O)ON=[C]C(N)=O + [H] | 453.5 |
| N-H | CC(=O)ON=CC([NH])=O + [H] | 487.7 |

**CC(=O)ON=CC1CO1**

| bond | radicals formed | bond dissociation enthalpy (kJ/mol) |
| --- | --- | --- |
| C-C | [CH3] + O=[C]ON=CC1CO1 | 386.8 |
| C-O | C[C]=O + [O]N=CC1CO1 | 305.8 |
| N-O | CC([O])=O + [N]=CC1CO1 | 213.0 |
| C-C | [CH]=NOC(C)=O + [CH]1CO1 | 427.4 |
| C-H | [CH2]C(=O)ON=CC1CO1 + [H] | 412.1 |
| C-H | CC(=O)ON=[C]C1CO1 + [H] | 441.5 |
| C-H | CC(=O)ON=C[C]1CO1 + [H] | 395.1 |
| C-H | CC(=O)ON=CC1[CH]O1 + [H] | 434.6 |

**CC(=O)ON=CCF**

| bond | radicals formed | bond dissociation enthalpy (kJ/mol) |
| --- | --- | --- |
| C-C | [CH3] + O=[C]ON=CCF | 389.4 |
| C-O | C[C]=O + [O]N=CCF | 306.4 |
| N-O | CC([O])=O + [N]=CCF | 214.1 |
| C-C | [CH]=NOC(C)=O + [CH2]F | 403.7 |
| C-F | [CH2]C=NOC(C)=O + [F] | 403.6 |
| C-H | [CH2]C(=O)ON=CCF + [H] | 414.5 |
| C-H | CC(=O)ON=[C]CF + [H] | 442.5 |
| C-H | CC(=O)ON=C[CH]F + [H] | 360.7 |

**CC(=O)ON=CCN**

| bond | radicals formed | bond dissociation enthalpy (kJ/mol) |
| --- | --- | --- |
| C-C | [CH3] + NCC=NO[C]=O | 385.8 |
| C-O | C[C]=O + NCC=N[O] | 304.0 |
| N-O | CC([O])=O + [N]=CCN | 210.2 |
| C-C | [CH]=NOC(C)=O + [CH2]N | 376.2 |
| C-N | [CH2]C=NOC(C)=O + [NH2] | 301.9 |
| C-H | [CH2]C(=O)ON=CCN + [H] | 412.3 |
| C-H | CC(=O)ON=C[CH]N + [H] | 326.9 |
| N-H | CC(=O)ON=CC[NH] + [H] | 423.5 |